**Computed vibrations (isolated molecules, harmonic)**

C[S@@](=O)CO/C=C/CC#N, C6H9NO2S

Harmonic vibrations (cm^-1): 36, 39, 71, 118, 167, 187, 205, 248, 284, 306, 347, 357, 376, 411, 561, 683, 686, 761, 785, 882, 905, 949, 960, 975, 1000, 1026, 1070, 1108, 1200, 1244, 1267, 1314, 1318, 1338, 1356, 1390, 1455, 1470, 1482, 1488, 1718, 2302, 3043, 3052, 3055, 3088, 3134, 3151, 3163, 3205, 3213
Zero-point energy: 3.964 eV
Entropy at 298.15 K (vibrations below 60 cm^-1 counted as 60): 445.8 J/(mol K)
Rotational constants (GHz): 2.838, 0.475, 0.450

CSCC(=O)/N=C/O, C4H7NO2S

Harmonic vibrations (cm^-1): 40, 58, 95, 156, 169, 209, 226, 287, 402, 525, 617, 663, 694, 737, 812, 886, 940, 985, 1016, 1034, 1117, 1194, 1247, 1302, 1364, 1372, 1399, 1456, 1473, 1492, 1692, 1752, 3047, 3082, 3138, 3150, 3156, 3162, 3755
Zero-point energy: 3.093 eV
Entropy at 298.15 K (vibrations below 60 cm^-1 counted as 60): 404.7 J/(mol K)
Rotational constants (GHz): 3.006, 0.946, 0.875

NCc1ccc(F)cn1, C6H7FN2

Harmonic vibrations (cm^-1): 53, 126, 209, 245, 352, 378, 429, 442, 504, 545, 644, 724, 747, 850, 856, 869, 932, 984, 1000, 1039, 1086, 1125, 1179, 1238, 1259, 1280, 1288, 1337, 1414, 1427, 1504, 1524, 1633, 1645, 1664, 3025, 3070, 3188, 3209, 3224, 3509, 3598
Zero-point energy: 3.432 eV
Entropy at 298.15 K (vibrations below 60 cm^-1 counted as 60): 367.4 J/(mol K)
Rotational constants (GHz): 4.869, 0.966, 0.818